# Electron affinities of radicals, computed (gas phase, 298.15 K, ±0.4 kcal/mol)

{"radical": "[CH2]C(=O)CC(=O)F", "anion": "[CH2-]C(=O)CC(=O)F", "electron_affinity_kcal_per_mol": 54.8}
{"radical": "CC(=O)[CH]C(=O)F", "anion": "CC(=O)[CH-]C(=O)F", "electron_affinity_kcal_per_mol": 74.9}